## Computed interaction energies (gas phase, molecules kept rigid in the shapes that they have in contact, zero with the same shapes far apart, ±0.1 kcal/mol)

### N/C=C/C=C/F and CC(C)=O, N···C

distance (Å),interaction energy (kcal/mol)
2.79,-3.3
2.99,-5.6
3.19,-6.1
3.39,-5.8
3.59,-5.2
3.89,-4.1
4.19,-3.2
4.69,-2.1
5.19,-1.4
6.19,-0.7
7.19,-0.4
9.19,-0.2

### SN1C=CCC1 and Clc1ccccc1, H···Cl

distance (Å),interaction energy (kcal/mol)
2.50,-2.6
2.70,-4.3
2.90,-4.7
3.10,-4.5
3.30,-4.0
3.60,-3.2
3.90,-2.4
4.40,-1.5
4.90,-1.0
5.90,-0.4
6.90,-0.2
8.90,-0.1

### c1cnc[nH]1 and O=C=O, N···C

distance (Å),interaction energy (kcal/mol)
2.40,-1.8
2.60,-4.1
2.80,-4.7
3.00,-4.4
3.20,-3.8
3.50,-2.9
3.80,-2.1
4.30,-1.2
4.80,-0.8
5.80,-0.3
6.80,-0.2
8.80,-0.1

### CC(N)=O and Fc1ccccc1, C···C

distance (Å),interaction energy (kcal/mol)
3.10,-1.8
3.30,-4.0
3.50,-4.5
3.70,-4.2
3.90,-3.7
4.20,-2.8
4.50,-2.1
5.00,-1.3
5.50,-0.8
6.50,-0.4
7.50,-0.2
9.50,-0.1

### CNC(C)=O and OO, O···H

distance (Å),interaction energy (kcal/mol)
1.33,-3.6
1.53,-12.1
1.73,-13.9
1.93,-12.9
2.13,-11.1
2.43,-8.2
2.73,-5.9
3.23,-3.5
3.73,-2.1
4.73,-0.9
5.73,-0.5
7.73,-0.2

### NCC(=O)O and CCl, C···Cl

distance (Å),interaction energy (kcal/mol)
3.00,-3.9
3.20,-5.9
3.40,-6.4
3.60,-6.1
3.80,-5.5
4.10,-4.5
4.40,-3.5
4.90,-2.4
5.40,-1.6
6.40,-0.8
7.40,-0.5
9.40,-0.2